## Enthalpies of isomers (calculated, gas phase, 298.15 K, from a machine-learned potential, ±0.014 eV)

### C16H20O4

{"isomer": "O=C(O)[C@@H]1CC[C@@H]2CCC[C@]2(O[C@H]2Cc3ccoc32)C1", "enthalpy_above_the_lowest_of_these_ev": 0.152}
{"isomer": "O=C(O)[C@@H]1CC[C@H]2CCC[C@@]2(O[C@@H]2Cc3ccoc32)C1", "enthalpy_above_the_lowest_of_these_ev": 0.113}
{"isomer": "O=C(O)[C@@H]1CC[C@@H]2CCC[C@]2(O[C@@H]2Cc3ccoc32)C1", "enthalpy_above_the_lowest_of_these_ev": 0.078}
{"isomer": "O=C(O)[C@@H]1CC[C@@H]2CCC[C@@]2(O[C@@H]2Cc3ccoc32)C1", "enthalpy_above_the_lowest_of_these_ev": 0.000}

### C9H18O

{"isomer": "CC(C)[C@@H]1CC[C@H](CO)C1", "enthalpy_above_the_lowest_of_these_ev": 0.004}
{"isomer": "CC(C)[C@@H]1CC[C@@H](CO)C1", "enthalpy_above_the_lowest_of_these_ev": 0.000}

### C17H17NO5

{"isomer": "O=C(O[C@H]1OC[C@@H]([C@@H](O)c2ccncc2)CO1)c1ccccc1", "enthalpy_above_the_lowest_of_these_ev": 0.060}
{"isomer": "O=C(O[C@H]1OC[C@H]([C@@H](O)c2ccncc2)CO1)c1ccccc1", "enthalpy_above_the_lowest_of_these_ev": 0.000}

### C13H22ClN5O3S

{"isomer": "CC(=O)N[C@@]1(S(N)(=O)=O)CC[C@@H](CN)c2cc(N(C)CCl)[nH]c21", "enthalpy_above_the_lowest_of_these_ev": 0.049}
{"isomer": "CC(=O)N[C@@]1(S(N)(=O)=O)CC[C@H](CN)c2cc(N(C)CCl)[nH]c21", "enthalpy_above_the_lowest_of_these_ev": 0.000}